## Computed conformers of O=C(N[C@@H]1CCCNC1)c1cnncn1 (isolated molecules, atoms numbered as in the SMILES, hydrogens last, machine-learned potential, ±0.1 kcal/mol)

conformer: shape | relative energy (kcal/mol)
1: O1-C2-N3-C4 2°; C2-N3-C4-C5 -156°; O1-C2-C10-C11 1°; N3 on C4 equatorial | 0.00
2: O1-C2-N3-C4 -1°; C2-N3-C4-C5 -158°; O1-C2-C10-C11 2°; N3 on C4 axial | 0.51
3: O1-C2-N3-C4 -1°; C2-N3-C4-C5 61°; O1-C2-C10-C11 -1°; N3 on C4 equatorial | 1.80
4: O1-C2-N3-C4 0°; C2-N3-C4-C5 120°; O1-C2-C10-C11 2°; N3 on C4 axial; hydrogen bond N3-H···N15 2.15 Å; hydrogen bond N8-H···O1 2.15 Å | 2.83